Computed enthalpies of isomers (isolated molecules, 298.15 K)

C7H16O2 (±0.4 kcal/mol)

| isomer | enthalpy above the lowest of these (kcal/mol) |
| --- | --- |
| CC(C)(C)C(CO)CO | 0.0 |
| CC(C)(C)COCCO | 3.7 |
| CC(C)COCCCO | 5.5 |
| CCOCOCC(C)C | 8.4 |
| COCOCC(C)(C)C | 8.7 |
| COCCOCC(C)C | 18.1 |

C12H11N (±0.2 kcal/mol)

| isomer | enthalpy above the lowest of these (kcal/mol) |
| --- | --- |
| C=C(/C=C/C#N)Cc1ccccc1 | 0.0 |
| C=C(/C=C\C#N)Cc1ccccc1 | 1.6 |

C9H12O2 (±0.2 kcal/mol)

| isomer | enthalpy above the lowest of these (kcal/mol) |
| --- | --- |
| C=C/C=C(/OC)C(=O)C1CC1 | 0.0 |
| C=C/C=C(\OC)C(=O)C1CC1 | 0.4 |

C5H9NO3 (±0.4 kcal/mol)

| isomer | enthalpy above the lowest of these (kcal/mol) |
| --- | --- |
| C[C@@H](CC(=O)O)C(N)=O | 0.0 |
| C[C@@H](CC(N)=O)C(=O)O | 0.7 |
| CC(=O)O[C@@H](C)C(N)=O | 8.1 |
| CC(=O)O[C@@H](N)CC=O | 26.2 |
| COCC(=N)CC(=O)O | 37.6 |
| COCC(=N)OC(C)=O | 44.4 |
| CC(=O)C[C@@H](C)[N+](=O)[O-] | 87.0 |
| CC(=O)[C@@H](C)C[N+](=O)[O-] | 88.9 |
| CC(C)(CC=O)[N+](=O)[O-] | 92.8 |
| C[C@@H](CCC=O)[N+](=O)[O-] | 93.0 |
| CC(C)(C=O)C[N+](=O)[O-] | 95.0 |
| C[C@@H](C=O)CC[N+](=O)[O-] | 95.6 |

C12H15NO (±0.2 kcal/mol)

| isomer | enthalpy above the lowest of these (kcal/mol) |
| --- | --- |
| C=CCC/C(O)=C/c1ccc(N)cc1 | 0.0 |
| C=CCC/C(O)=C\c1ccc(N)cc1 | 2.1 |

C11H13ClFN (±0.2 kcal/mol)

| isomer | enthalpy above the lowest of these (kcal/mol) |
| --- | --- |
| CN(/C=C/CF)Cc1ccc(Cl)cc1 | 0.0 |
| CN(/C=C\CF)Cc1ccc(Cl)cc1 | 3.8 |

C10H12N2O2 (±0.6 kcal/mol)

| isomer | enthalpy above the lowest of these (kcal/mol) |
| --- | --- |
| CO[C@@](O)(C#N)Cc1ccc(N)cc1 | 0.0 |
| N#C[C@@](O)(CCO)Cc1ccncc1 | 0.9 |
| N#C[C@@](O)(CN)COc1ccccc1 | 6.5 |
| COc1ccc([C@@](O)(C#N)CN)cc1 | 6.6 |
| CC(=O)C[C@@](N)(C#N)Cc1ccco1 | 8.4 |

C8H9F (±0.4 kcal/mol)

| isomer | enthalpy above the lowest of these (kcal/mol) |
| --- | --- |
| C[C@@H](F)c1ccccc1 | 0.0 |
| CCc1ccc(F)cc1 | 0.8 |
| Cc1cccc(CF)c1 | 2.5 |
| Cc1ccc(CF)cc1 | 2.7 |
| FCCc1ccccc1 | 2.8 |
| C#CC[C@@H](F)CC#CC | 77.8 |
| CC#CC[C@@H](F)C#CC | 77.9 |
| C#CCC[C@@H](F)C#CC | 80.5 |